**Computed isomers (gas phase, 298.15 K)**

C17H27N3O3 (±0.3 kcal/mol):

isomer: ΔH relative to the lowest isomer listed (kcal/mol)
- O[C@@H]1CC[C@]23CCC[C@@H]2NCCC[C@@H]3C[C@@H]1COc1cnno1: 0.0
- O[C@@H]1CC[C@@]23CCC[C@@H]2NCCC[C@@H]3C[C@@H]1COc1cnno1: 2.0
- O[C@@H]1CC[C@@]23CCC[C@@H]2NCCC[C@@H]3C[C@H]1COc1cnno1: 2.6
- O[C@@H]1CC[C@@]23CCC[C@H]2NCCC[C@@H]3C[C@@H]1COc1cnno1: 4.4

C10H10OS (±0.5 kcal/mol):

- CCOc1cccc2ccsc12: 0.0
- OCCc1cccc2cscc12: 3.9
- CC#Cc1ccc(CC(C)=O)s1: 35.9
- Sc1cccc(/C=C/[C@@H]2CO2)c1: 37.4
- CC(=O)CCC#Cc1cccs1: 37.7
- COc1ccc([C@@H]2C=C2S)cc1: 62.6

C11H15N5O3 (±0.3 kcal/mol):

- O=C(C/C(=N\O)c1cnc(CO)nn1)[C@@H]1CCCN1: 0.0
- O=C(C/C(=N/O)c1cnc(CO)nn1)[C@@H]1CCCN1: 1.6

C7H10N2O (±0.2 kcal/mol):

- C#CC/C=N/CNC(C)=O: 0.0
- C#CC/C=N\CNC(C)=O: 2.6

C8H8F4 (±0.2 kcal/mol):

- FC(F)/C=C/C=C/C=C/C(F)F: 0.0
- FC(F)/C=C/C=C\C=C\C(F)F: 1.6
- FC(F)\C=C/C=C/C=C/C(F)F: 2.4
- FC(F)\C=C/C=C/C=C\C(F)F: 3.6

C16H19ClFNO3 (±0.3 kcal/mol):

- CC(=O)Nc1ccc(Cl)c(CCO)c1/C(F)=C\[C@@H]1CCCO1: 0.0
- CC(=O)Nc1ccc(Cl)c(CCO)c1/C(F)=C/[C@@H]1CCCO1: 1.5

C13H14F3N3O3S2 (±0.3 kcal/mol):

- CS[C@@H]1S[C@H]2[C@@H]1C[C@@H](OC(F)(F)F)[C@@H](O)[C@H]2C(=O)c1cnncn1: 0.0
- CS[C@@H]1S[C@@H]2[C@@H]1C[C@H](OC(F)(F)F)[C@@H](O)[C@H]2C(=O)c1cnncn1: 1.2
- CS[C@@H]1S[C@H]2[C@@H]1C[C@@H](OC(F)(F)F)[C@@H](O)[C@@H]2C(=O)c1cnncn1: 1.2
- CS[C@@H]1S[C@@H]2[C@@H]1C[C@H](OC(F)(F)F)[C@H](O)[C@@H]2C(=O)c1cnncn1: 4.2

C9H14N4O3 (±0.3 kcal/mol):

- COc1cnc(C(C)(C)C/C(O)=N/O)nn1: 0.0
- COc1cnc(C(C)(C)C/C(O)=N\O)nn1: 4.0